# Isomers (computed, isolated molecules, 298.15 K)

## C13H12N2O2 (±0.3 kcal/mol)

isomer	enthalpy above the lowest of these (kcal/mol)
C=C[C@H](O/C=C/C(N)=O)c1ccc(C#N)cc1	0.0
C=C[C@H](O/C=C\C(N)=O)c1ccc(C#N)cc1	0.8

## C5H13BFN5O4 (±0.3 kcal/mol)

isomer	enthalpy above the lowest of these (kcal/mol)
NC(=O)N(N)[C@H]1CN([C@H](N)B(O)O)[C@@H](F)O1	0.0
NC(=O)N(N)[C@H]1CN([C@H](N)B(O)O)[C@H](F)O1	8.6
NC(=O)N(N)[C@H]1CN([C@@H](N)B(O)O)[C@@H](F)O1	2.7
NC(=O)N(N)[C@H]1CN([C@@H](N)B(O)O)[C@H](F)O1	0.4

## C9H9FS (±0.5 kcal/mol)

isomer	enthalpy above the lowest of these (kcal/mol)
Fc1cccc(/C=C/CS)c1	0.0
Fc1ccc(/C=C/CS)cc1	0.2
CS/C=C/c1ccc(F)cc1	1.7
FCCC(=S)c1ccccc1	0.3
FC/C=C/C=C/c1cccs1	14.9

## C17H13N3 (±0.9 kcal/mol)

isomer	enthalpy above the lowest of these (kcal/mol)
c1ccc2cc(Cc3nccc4c[nH]nc34)ccc2c1	0.0
C#Cc1nncc2nccc([C@H](C)c3ccccc3)c12	60.0
C#C/C(=N\c1cc(C#C)cc(CC)c1)c1ccncn1	86.4